Geometry of N#Cc1ccc(CCCCO)cc1, C11H13NO (calculated, gas phase, Å, at the energy minimum):

Rotational constants (GHz): 1.933, 0.315, 0.303

26
N#Cc1ccc(CCCCO)cc1 C11H13NO
C 0.8576 2.8264 -1.4847
H 0.4578 -1.6609 3.4293
C -1.4751 -1.5333 2.5037
O 1.5533 2.8703 -2.7250
C 1.2935 0.3468 -1.3037
C 0.6040 -1.3964 1.3019
C -2.1748 -1.3855 1.3065
H -3.2549 -1.3836 1.3149
N -2.7640 -1.7930 4.7375
H -2.0204 -1.1293 -0.8117
H 1.9685 0.5160 -0.4598
H 0.0142 -1.2244 -2.0346
H 1.9460 3.7382 -2.8232
H 1.5452 3.0166 -0.6540
H -0.4362 1.2833 -2.1769
C -0.0813 -1.2457 0.0938
H 1.4754 -1.7967 -1.2485
H 1.6862 -1.4041 1.3021
C -1.4755 -1.2437 0.1159
H -0.3514 1.4342 -0.4266
H 1.8980 0.3970 -2.2086
C 0.2469 1.4511 -1.3402
C -2.1885 -1.6788 3.7389
C 0.6805 -1.0516 -1.1875
C -0.0783 -1.5400 2.4994
H 0.0733 3.5872 -1.4590